Conformers (computed, gas phase, atoms numbered as in the SMILES, hydrogens last, machine-learned potential, ±0.004 eV)

CS(=O)(=O)/C(Cc1ccc(C#N)cc1)=N\O

conformer: shape | energy above the lowest (eV)
1: C1-S2-C5-C6 114°; S2-C5-C6-C7 -80°; C5-C6-C7-C8 106°; C5-N15-O16-H26 -177° | 0.000
2: C1-S2-C5-C6 135°; S2-C5-C6-C7 72°; C5-C6-C7-C8 74°; C5-N15-O16-H26 -178° | 0.035

C[Si](C)(C)[C@@]1(CN2CCCC2)CC[C@]2([C@@H](O)CCO)CCC[C@@H]21

1: C1-Si2-C5-C6 -32°; Si2-C5-C6-N7 -51°; C5-C6-N7-C8 165°; C13-C14-C15-O16 63°; C14-C15-O16-H48 165°; hydrogen bond O16-H···O19 1.88 Å | 0.000
2: C1-Si2-C5-C6 76°; Si2-C5-C6-N7 -31°; C5-C6-N7-C8 -88°; C13-C14-C15-O16 166°; C14-C15-O16-H48 173°; hydrogen bond O16-H···O19 1.97 Å | 0.057
3: C1-Si2-C5-C6 -73°; Si2-C5-C6-N7 68°; C5-C6-N7-C8 106°; C13-C14-C15-O16 55°; C14-C15-O16-H48 160°; hydrogen bond O16-H···O19 1.89 Å | 0.066
4: C1-Si2-C5-C6 41°; Si2-C5-C6-N7 46°; C5-C6-N7-C8 79°; C13-C14-C15-O16 174°; C14-C15-O16-H48 70° | 0.067
5: C1-Si2-C5-C6 -55°; Si2-C5-C6-N7 -55°; C5-C6-N7-C8 -140°; C13-C14-C15-O16 170°; C14-C15-O16-H48 94°; hydrogen bond O16-H···O19 1.95 Å | 0.133

CC(C)[C@@]1(NN)C[C@@]2(B(O)OP(C)C)C[C@H]21

1: C1-C2-C4-N5 -60°; C2-C4-N5-N6 -176°; C4-N5-N6-H25 161°; C7-C8-B9-O10 -175°; C8-B9-O10-H29 176° | 0.000
2: C1-C2-C4-N5 -61°; C2-C4-N5-N6 178°; C4-N5-N6-H25 148°; C7-C8-B9-O10 -159°; C8-B9-O10-H29 180° | 0.071
3: C1-C2-C4-N5 -60°; C2-C4-N5-N6 -176°; C4-N5-N6-H25 -83°; C7-C8-B9-O10 -172°; C8-B9-O10-H29 0° | 0.079
4: C1-C2-C4-N5 70°; C2-C4-N5-N6 -175°; C4-N5-N6-H25 162°; C7-C8-B9-O10 10°; C8-B9-O10-H29 -177° | 0.092
5: C1-C2-C4-N5 -65°; C2-C4-N5-N6 82°; C4-N5-N6-H25 -151°; C7-C8-B9-O10 176°; C8-B9-O10-H29 -9° | 0.104

CC(C)[C@@]1(NN)C[C@]2(B(O)OP(C)C)C[C@@H]21

1: C1-C2-C4-N5 175°; C2-C4-N5-N6 -74°; C4-N5-N6-H25 159°; C7-C8-B9-O10 -8°; C8-B9-O10-H29 178° | 0.000
2: C1-C2-C4-N5 176°; C2-C4-N5-N6 72°; C4-N5-N6-H25 -87°; C7-C8-B9-O10 173°; C8-B9-O10-H29 -177° | 0.005
3: C1-C2-C4-N5 59°; C2-C4-N5-N6 86°; C4-N5-N6-H25 -91°; C7-C8-B9-O10 176°; C8-B9-O10-H29 -177° | 0.068
4: C1-C2-C4-N5 53°; C2-C4-N5-N6 -90°; C4-N5-N6-H25 160°; C7-C8-B9-O10 175°; C8-B9-O10-H29 -177° | 0.093
5: C1-C2-C4-N5 58°; C2-C4-N5-N6 85°; C4-N5-N6-H25 89°; C7-C8-B9-O10 172°; C8-B9-O10-H29 -177° | 0.101

Oc1coc(Br)n1

conformer: shape; energy above the lowest (eV)
1: H8-O1-C2-C3 180°; 0.000
2: H8-O1-C2-C3 1°; 0.129

CCO[C@@H]1SC[C@@H](NC(=O)[C@@H](C)Oc2nonc2O)[C@@H]1C

conformer: shape | energy above the lowest (eV)
1: C1-C2-O3-C4 -177°; C2-O3-C4-S5 -70°; C6-C7-N8-C9 -138°; C7-N8-C9-O10 2°; N8-C9-C11-C12 0°; hydrogen bond O19-H···O10 1.68 Å | 0.000
2: C1-C2-O3-C4 179°; C2-O3-C4-S5 -70°; C6-C7-N8-C9 -87°; C7-N8-C9-O10 -8°; N8-C9-C11-C12 104° | 0.009
3: C1-C2-O3-C4 -177°; C2-O3-C4-S5 -70°; C6-C7-N8-C9 -157°; C7-N8-C9-O10 4°; N8-C9-C11-C12 -101° | 0.050
4: C1-C2-O3-C4 -177°; C2-O3-C4-S5 -71°; C6-C7-N8-C9 -172°; C7-N8-C9-O10 10°; N8-C9-C11-C12 11° | 0.102
5: C1-C2-O3-C4 178°; C2-O3-C4-S5 -161°; C6-C7-N8-C9 -166°; C7-N8-C9-O10 5°; N8-C9-C11-C12 -1°; hydrogen bond O19-H···O10 1.68 Å | 0.117